# Reaction enthalpies from bond strengths (computed, isolated molecules, 298.15 K, bond dissociation enthalpies in kcal/mol, ±0.6 kcal/mol)

CC=CC(C=O)c1ccc(N)cc1 + C (methane) → CC=CC(C)C=O + Nc1ccccc1 (aniline)
Broken: C-C in CC=CC(C=O)c1ccc(N)cc1 81.8, C-H in C (methane) 104.7
Formed: C-C in CC=CC(C)C=O 68.8, C-H in Nc1ccccc1 (aniline) 113.6
ΔH = 186.5 - 182.4 = 4.1 kcal/mol